Reaction enthalpies from bond strengths (computed, gas phase, 298.15 K, bond dissociation enthalpies in kJ/mol, ±2 kJ/mol):

CS(=O)(=O)C1CC(C(=O)O)OC1=O + F -> O=C(O)F + CS(=O)(=O)C1CCOC1=O
Broken: C-C in CS(=O)(=O)C1CC(C(=O)O)OC1=O 368.4, F-H in F 570.3
Formed: C-F in O=C(O)F 508.9, C-H in CS(=O)(=O)C1CCOC1=O 413.8
ΔH = 938.7 - 922.7 = 16.0 kJ/mol

CS(=O)(=O)C1CC(C=O)C(=O)O1 + ClCl -> O=CCl + CS(=O)(=O)C1CC(Cl)C(=O)O1
Broken: C-C in CS(=O)(=O)C1CC(C=O)C(=O)O1 324.4, Cl-Cl in ClCl 242.0
Formed: C-Cl in O=CCl 347.1, C-Cl in CS(=O)(=O)C1CC(Cl)C(=O)O1 313.8
ΔH = 566.4 - 660.9 = -94.5 kJ/mol

CS(=O)(=O)C1CC(C=O)OC1=O + S -> CS(=O)(=O)C1CC(S)OC1=O + C=O
Broken: C-C in CS(=O)(=O)C1CC(C=O)OC1=O 337.4, S-H in S 380.5
Formed: C-S in CS(=O)(=O)C1CC(S)OC1=O 309.1, C-H in C=O 368.5
ΔH = 717.9 - 677.6 = 40.3 kJ/mol